Bond dissociation enthalpy by substituent (calculated, isolated molecules, 298.15 K, ±0.02 eV)

| substituent | molecule | product | bond dissociation enthalpy (eV) |
| --- | --- | --- | --- |
| H | CC(=O)OCCC#N | C[C]=O + N#CCC[O] | 4.340 |
| carboxy | CC(=O)OC(CC#N)C(=O)O | C[C]=O + N#CCC([O])C(=O)O | 4.369 |
| methyl | CC(=O)OC(C)CC#N | C[C]=O + CC([O])CC#N | 4.387 |
| cyclopropyl | CC(=O)OC(CC#N)C1CC1 | C[C]=O + N#CCC([O])C1CC1 | 4.394 |
| dimethylamino | CC(=O)OC(CC#N)N(C)C | C[C]=O + CN(C)C([O])CC#N | 4.404 |